Geometry of COc1ccc([C@@H](C)OC(C)=O)cc1, C11H14O3, calculated (gas phase, Å, at the energy minimum):

28
COc1ccc([C@@H](C)OC(C)=O)cc1 C11H14O3
H 2.1946 2.3612 0.6058
C 1.0042 -0.1885 0.8863
H -2.4260 -3.8880 3.3097
H -2.8398 -3.2696 1.6959
H -2.7498 -1.0403 1.1711
H 2.4683 1.1097 -3.9519
O -0.4692 0.7866 -2.8562
H -2.0159 0.8635 -0.1917
C 1.7205 0.3468 -3.7503
O -1.0361 -2.6716 2.5301
O 1.3552 1.3698 -1.6718
C 1.2927 2.8136 0.1974
H 1.3288 -1.9007 2.1504
H -0.3890 2.2600 -1.0290
C -1.6976 -0.8121 1.1059
H 2.2337 -0.5219 -3.3408
C -1.2786 0.2764 0.3397
H 0.6928 3.1905 1.0237
C -2.4005 -3.0180 2.6627
C 0.6087 -1.2764 1.6412
C -0.7484 -1.5891 1.7600
C 0.7283 0.8453 -2.7422
H 1.5799 3.6459 -0.4423
H 2.0585 0.0383 0.7972
H -2.9710 -2.2076 3.1197
H 1.2012 0.0697 -4.6605
C 0.4923 1.7975 -0.5876
C 0.0622 0.6089 0.2276

Rotational constants (GHz): 1.337, 0.355, 0.329